**Bonds broken and formed (computed, gas phase, 298.15 K, bond dissociation enthalpies in kJ/mol, from a machine-learned potential, ±2 kJ/mol)**

C#CC=CC(=O)OC + water (O) -> C#CC=CC(=O)O + methanol (CO); broken C-O in C#CC=CC(=O)OC 419, O-H in water (O) 496; formed C-O in C#CC=CC(=O)O 456, O-H in methanol (CO) 438; ΔH 915 - 894 = 21 kJ/mol

C#CC=CC(C)(C)C + hydrogen peroxide (OO) -> CC(C)(C)C=CO + hydroxyacetylene (C#CO); broken C-C in C#CC=CC(C)(C)C 578, O-O in hydrogen peroxide (OO) 210; formed C-O in CC(C)(C)C=CO 452, C-O in hydroxyacetylene (C#CO) 512; ΔH 788 - 964 = -176 kJ/mol